# Bonds broken and formed, calculated (gas phase, 298.15 K, bond dissociation enthalpies in kJ/mol, machine-learned potential, ±2 kJ/mol)

OCC1C=COC=C1 + CCl -> C + OC(Cl)C1C=COC=C1; broken H-C in OCC1C=COC=C1 396.0, C-Cl in CCl 349.7; formed H-C in C 438.0, C-Cl in OC(Cl)C1C=COC=C1 352.9; ΔH 745.7 - 790.9 = -45.2 kJ/mol